## Computed geometry (gas phase, Å, at the energy minimum)

### C/N=C(/CC(N)=O)C1CCC1, C8H14N2O

25
C/N=C(/CC(N)=O)C1CCC1 C8H14N2O
C 1.8940 -0.1412 0.7694
C -0.1300 -0.2339 -0.9401
N -1.1250 0.2569 -1.5708
C -1.2845 1.7009 -1.6215
C -0.8890 -2.2819 0.2637
C 0.4489 1.4307 1.0172
H 1.7813 0.9084 2.7701
C 1.7885 1.0865 1.6982
H 0.9724 -2.0889 -0.7360
N -2.2185 -2.0603 0.1050
H 1.4383 -1.0157 1.2327
H -0.4381 -2.1366 -1.8202
H -0.3887 0.9574 1.5309
C -0.0453 -1.7422 -0.8852
H 2.8727 -0.4099 0.3773
H 1.4574 1.1915 -0.8922
O -0.4126 -2.8634 1.2201
H -2.5144 -1.4004 -0.5957
H -0.3412 2.2498 -1.5922
C 0.9043 0.5629 -0.1892
H -1.8949 2.0305 -0.7790
H 2.5477 1.8304 1.4617
H 0.2137 2.4761 0.8326
H -1.8134 1.9595 -2.5352
H -2.8235 -2.2673 0.8783

Rotational constants (GHz): 1.306, 0.962, 0.663

### C/N=C(\CC(N)=O)S(C)(=O)=O, C5H10N2O3S

21
C/N=C(\CC(N)=O)S(C)(=O)=O C5H10N2O3S
H 2.6975 1.7547 -0.7434
H -0.8553 -2.2245 -2.9173
N -1.9024 0.6206 1.6869
H 0.0441 -1.1844 1.8288
H -2.1714 -0.1656 1.1157
C 0.4599 -0.2369 -0.0365
S -0.3783 -1.6450 -0.7580
C -0.6025 0.8738 1.9500
C -0.3231 -1.3752 -2.4941
H 1.3395 0.0165 1.8978
H 1.1709 2.6196 -0.7233
H -2.5741 1.3282 1.9212
O -1.7506 -1.5585 -0.3199
H -0.8247 -0.4422 -2.7265
O -0.2046 1.8716 2.5197
H 1.7235 1.8210 0.7539
C 0.3665 -0.2069 1.4700
H 0.7112 -1.3575 -2.8187
N 1.0103 0.5649 -0.8408
C 1.6904 1.7465 -0.3321
O 0.3732 -2.8207 -0.4332

Rotational constants (GHz): 1.484, 0.745, 0.596

### C/N=C(\CC1CC1)C1CC1, C9H15N

25
C/N=C(\CC1CC1)C1CC1 C9H15N
H 2.9019 -2.5212 0.2245
H 1.0256 1.4830 0.5496
C 0.1500 -0.4591 0.6910
H -2.2459 0.1489 1.5790
H -1.7552 1.0426 -0.6760
H -0.5634 1.3433 -2.8304
H 1.0176 1.5020 -1.9453
H 0.1354 3.4826 -0.6950
H -1.3832 -0.2935 3.0584
C 1.2527 -1.0680 -0.1013
H -2.4582 -1.4532 2.2899
H 1.4055 -2.7850 1.2574
C 0.0263 1.0457 0.6071
H 1.9280 -0.3685 -0.5714
H 1.4343 -2.4670 -1.8246
N -0.6283 -1.2333 1.3387
H -0.4474 1.4395 1.5058
C -0.5833 2.8385 -1.1803
H -1.4511 3.3422 -1.5767
H -0.0303 -2.7292 -0.7483
C -0.7581 1.4587 -0.6173
C -0.0526 1.6451 -1.9294
C 1.8403 -2.3799 0.3566
C 0.9736 -2.3475 -0.8559
C -1.7340 -0.6669 2.0939

Rotational constants (GHz): 1.789, 0.948, 0.694

### C/N=C(\CC1CC1)[C@@H]1CO1, C8H13NO

23
C/N=C(\CC1CC1)[C@@H]1CO1 C8H13NO
N 1.0286 1.4934 -1.0771
H 0.1980 -0.6208 1.5844
C -0.4398 -2.5293 0.6976
H -1.5531 1.0476 1.9215
H 2.5507 0.0863 -1.2144
H 2.2158 0.9788 -2.6918
O -2.0923 2.3459 0.3333
C -0.0345 -1.0853 0.6347
C -1.4182 2.0577 1.5543
H -0.5077 -3.0007 1.6656
H 1.7777 -2.3674 0.8090
H -1.4564 2.8431 2.2977
C -0.6594 2.2895 0.3211
C -0.0354 1.1785 -0.4508
H -0.1685 3.2442 0.1838
H 1.0991 -2.2501 -0.8749
H 1.1388 -0.3373 -2.1888
H -0.6994 -0.6548 -1.3520
C 0.9236 -2.1513 0.1857
H -1.7494 -0.0194 -0.1041
H -1.1667 -2.8678 -0.0261
C -0.7039 -0.1744 -0.3725
C 1.7527 0.4935 -1.8362

Rotational constants (GHz): 1.775, 1.000, 0.703

### C/N=C(/CC1CC1)c1ccccc1, C12H15N

28
C/N=C(/CC1CC1)c1ccccc1 C12H15N
C 0.5969 -0.7800 -0.0359
H 2.4798 0.0835 3.1067
C 1.3332 -1.1946 -1.1460
H -0.9370 -1.3220 1.3599
C -0.3541 -1.6442 0.5075
C -2.0489 2.1773 0.1828
C -1.0240 1.6876 -0.7984
C -1.7474 2.9753 -1.0587
H -2.9968 1.6640 0.2357
H 1.0597 1.6878 -1.2880
H -2.4907 2.9936 -1.8404
H 2.0676 -0.5293 -1.5804
N 1.1755 0.8681 1.7091
C 0.1889 -3.3149 -1.1415
H 0.0316 -4.2950 -1.5687
H -1.6796 2.5576 1.1240
H -1.3122 0.8425 -1.4097
C 1.1387 -2.4597 -1.6890
H 1.7238 -2.7750 -2.5414
C -0.5600 -2.9033 -0.0440
H 0.7883 -0.2554 3.4136
H -1.1879 3.8915 -0.9406
H -1.3039 -3.5615 0.3820
H 0.6482 2.6587 0.1315
C 0.4301 1.7293 -0.3943
C 1.5424 -0.1946 2.6283
C 0.7859 0.5915 0.5270
H 1.6519 -1.1787 2.1691

Rotational constants (GHz): 1.116, 0.570, 0.470

### C/N=C(\CC1CC1)c1ccccc1, C12H15N

28
C/N=C(\CC1CC1)c1ccccc1 C12H15N
H 1.1231 -3.6464 -3.2542
H -3.2570 0.9055 0.7637
H -2.8809 -0.4614 2.8488
H 1.2792 3.8039 -0.3434
H 0.9916 0.6045 -2.6784
C 1.0363 -2.7902 -2.6003
H 0.2642 1.3422 1.9487
H 0.6546 -2.0304 0.6706
C 0.9612 -0.4011 -2.2863
H 0.8605 -3.9653 -0.8135
C 0.7702 -1.8658 -0.3910
H 0.7463 -0.3350 1.8791
H -0.0343 3.1463 0.6325
H -2.0354 2.1184 1.3512
H -1.5287 -0.8741 0.8019
C 0.8874 -2.9691 -1.2318
C 0.1546 0.4280 1.3681
C 0.8105 -0.5686 -0.9056
C 1.0719 -1.4998 -3.1244
H -1.6573 0.7602 3.4180
C -2.3611 1.0888 1.3361
C -2.1358 0.2719 2.5815
N 1.0693 1.7495 -0.5250
C 0.7031 0.6317 -0.0271
H 1.1829 -1.3521 -4.1895
H 1.6461 2.9225 1.1379
C -1.3022 0.0245 1.3587
C 0.9799 2.9613 0.2735

Rotational constants (GHz): 1.244, 0.531, 0.416